Computed enthalpies of homolysis of Clc1cnc[nH]1 (gas phase, 298.15 K, from a machine-learned potential, ±1.8 kJ/mol)

| bond | radicals formed | enthalpy of homolysis (kJ/mol) |
| --- | --- | --- |
| C-Cl | [Cl] + [c]1cnc[nH]1 | 422.1 |
| C-H | Clc1[c]nc[nH]1 + [H] | 496.9 |
| C-H | Clc1cn[c][nH]1 + [H] | 488.0 |
| N-H | ClC1=CN=C[N]1 + [H] | 381.2 |